Vibrations (calculated, isolated molecules, harmonic)

COc1ccc(C(=O)CCC(=O)CCl)cc1, C12H13ClO3

Harmonic vibrations (cm^-1): 22, 32, 41, 60, 78, 96, 112, 134, 171, 229, 245, 263, 299, 305, 346, 385, 422, 473, 483, 492, 501, 566, 609, 641, 670, 713, 730, 752, 807, 822, 825, 858, 884, 953, 974, 980, 1000, 1017, 1030, 1061, 1079, 1130, 1135, 1183, 1195, 1204, 1213, 1217, 1240, 1274, 1286, 1295, 1334, 1355, 1387, 1404, 1453, 1455, 1464, 1470, 1480, 1508, 1517, 1554, 1623, 1656, 1725, 1775, 3027, 3053, 3063, 3096, 3098, 3099, 3123, 3165, 3180, 3198, 3201, 3215, 3225
Zero-point energy: 601 kJ/mol
Entropy at 298.15 K (vibrations below 60 cm^-1 counted as 60): 536.5 J/(mol K)
Rotational constants (GHz): 1.853, 0.153, 0.148

COc1ccc(C(=O)CCC(=O)N(C)C)cc1, C13H17NO3

Harmonic vibrations (cm^-1): 16, 26, 33, 70, 77, 89, 102, 128, 131, 141, 205, 235, 242, 261, 271, 305, 313, 386, 398, 422, 457, 487, 499, 519, 562, 568, 620, 623, 644, 732, 741, 772, 821, 822, 856, 945, 965, 969, 994, 1001, 1006, 1030, 1079, 1085, 1088, 1128, 1132, 1162, 1178, 1182, 1193, 1212, 1214, 1241, 1281, 1293, 1313, 1333, 1353, 1366, 1402, 1435, 1448, 1452, 1455, 1460, 1480, 1482, 1508, 1508, 1510, 1515, 1517, 1550, 1553, 1624, 1657, 1720, 1734, 3020, 3025, 3026, 3042, 3054, 3086, 3096, 3098, 3112, 3123, 3157, 3162, 3177, 3199, 3201, 3214, 3225
Zero-point energy: 744 kJ/mol
Entropy at 298.15 K (vibrations below 60 cm^-1 counted as 60): 566.5 J/(mol K)
Rotational constants (GHz): 1.486, 0.167, 0.166

COc1ccc(C(=O)CCC(=O)O)cc1, C11H12O4

Harmonic vibrations (cm^-1): 24, 37, 48, 74, 95, 129, 129, 233, 239, 253, 297, 306, 334, 410, 423, 489, 498, 517, 532, 564, 605, 638, 642, 665, 733, 739, 822, 826, 831, 853, 959, 972, 987, 992, 1012, 1031, 1079, 1084, 1132, 1164, 1182, 1189, 1213, 1216, 1244, 1280, 1302, 1326, 1333, 1345, 1398, 1436, 1450, 1455, 1463, 1481, 1508, 1517, 1555, 1624, 1654, 1737, 1818, 3028, 3051, 3067, 3099, 3100, 3133, 3164, 3196, 3204, 3212, 3224, 3773
Zero-point energy: 564 kJ/mol
Entropy at 298.15 K (vibrations below 60 cm^-1 counted as 60): 500.7 J/(mol K)
Rotational constants (GHz): 2.072, 0.226, 0.218